## Reaction enthalpies from bond strengths, calculated (gas phase, 298.15 K, bond dissociation enthalpies in kJ/mol, ±2 kJ/mol)

C1CNc2snnc2C1 + chlorine (ClCl) -> hydrogen chloride (Cl) + ClC1CCc2nnsc2N1: ΔH -140.2 kJ/mol
  broken: H-C in C1CNc2snnc2C1 383.0, Cl-Cl in chlorine (ClCl) 242.0
  formed: H-Cl in hydrogen chloride (Cl) 431.1, C-Cl in ClC1CCc2nnsc2N1 334.1